# Reaction thermochemistry, calculated (gas phase, 298.15 K, ±1.7 to 4 kJ/mol)

reaction: type, ΔH (kJ/mol)
- CC(C)C1CS1 + ClCl (chlorine) = CC(C)(Cl)C1CS1 + Cl (hydrogen chloride): chlorination of a saturated carbon, -134
- CC(C)C1CS1 + OO (hydrogen peroxide) = CC(C)C1CS1=O + O (water): oxidation of the sulfur atom with hydrogen peroxide, -207
- CC(C)C1CS1 + C (methane) = CC (ethane) + CCC1CS1: exchange of groups with methane, 19
- CC(C)C1CS1 + ClCl (chlorine) = CC(C)C1SC1Cl + Cl (hydrogen chloride): chlorination of a saturated carbon, -115
- CS(=O)N1C(=O)CC(=O)NC1=O + ClCl (chlorine) = CS(=O)N1C(=O)NC(=O)C(Cl)C1=O + Cl (hydrogen chloride): chlorination of a saturated carbon, -87
- CS(=O)N1C(=O)CC(=O)NC1=O + ClCl (chlorine) = O=C1CC(=O)N(S(=O)CCl)C(=O)N1 + Cl (hydrogen chloride): chlorination of a saturated carbon, -102
- N#CC1CCC1c1ccc(N)cc1 + ClCl (chlorine) = N#CC1CCC1c1ccc(N)c(Cl)c1 + Cl (hydrogen chloride): chlorination of the aromatic ring, -128
- N#CC1CCC1c1ccc(N)cc1 + O (water) = NC(=O)C1CCC1c1ccc(N)cc1: addition of water to the C≡N bond, -75
- N#CC1CCC1c1ccc(N)cc1 + O[N+](=O)[O-] (nitric acid) = N#CC1CCC1c1ccc(N)c([N+](=O)[O-])c1 + O (water): nitration of the aromatic ring with nitric acid, -136
- N#CC1CCC1c1ccc(N)cc1 + O[N+](=O)[O-] (nitric acid) = N#CC1CCC1c1ccc(N)cc1[N+](=O)[O-] + O (water): nitration of the aromatic ring with nitric acid, -119
- N#CC1CCC1c1ccc(N)cc1 + ClCl (chlorine) = N#CC1(Cl)CCC1c1ccc(N)cc1 + Cl (hydrogen chloride): chlorination of a saturated carbon, -113
- N#CC1CCC1c1ccc(N)cc1 + ClCl (chlorine) = N#CC1C(Cl)CC1c1ccc(N)cc1 + Cl (hydrogen chloride): chlorination of a saturated carbon, -128
- N#CC1CCC1c1ccc(N)cc1 + [H][H] (hydrogen) = N#CCCCCc1ccc(N)cc1: opening of the four-membered ring with hydrogen, -134
- N#CC1CCC1c1ccc(N)cc1 + ClCl (chlorine) = N#CC1CCC1c1ccc(N)cc1Cl + Cl (hydrogen chloride): chlorination of the aromatic ring, -124
- CSC1C=N1 + [H][H] (hydrogen) = CSC1CN1: hydrogenation of the C=N bond, -147
- CSC1C=N1 + ClCl (chlorine) = ClCSC1C=N1 + Cl (hydrogen chloride): chlorination of a saturated carbon, -113
- CSC1C=N1 + OO (hydrogen peroxide) = CS(=O)C1C=N1 + O (water): oxidation of the sulfur atom with hydrogen peroxide, -214
- CSC1C=N1 + ClCl (chlorine) = CSC1(Cl)C=N1 + Cl (hydrogen chloride): chlorination of a saturated carbon, -123
- N#Cc1ccc2c(C#N)c[nH]c2c1 + O (water) = N#Cc1c[nH]c2cc(C(N)=O)ccc12: addition of water to the C≡N bond, -77
- N#Cc1ccc2c(C#N)c[nH]c2c1 + O[N+](=O)[O-] (nitric acid) = N#Cc1ccc2c(C#N)c[nH]c2c1[N+](=O)[O-] + O (water): nitration of the aromatic ring with nitric acid, -107
- N#Cc1ccc2c(C#N)c[nH]c2c1 + C (methane) = C#N (hydrogen cyanide) + Cc1ccc2c(C#N)c[nH]c2c1: exchange of groups with methane, 36
- N#Cc1ccc2c(C#N)c[nH]c2c1 + C (methane) = C#N (hydrogen cyanide) + Cc1c[nH]c2cc(C#N)ccc12: exchange of groups with methane, 38
- N#Cc1ccc2c(C#N)c[nH]c2c1 + O[N+](=O)[O-] (nitric acid) = N#Cc1cc([N+](=O)[O-])c2c(C#N)c[nH]c2c1 + O (water): nitration of the aromatic ring with nitric acid, -96
- N#Cc1ccc2c(C#N)c[nH]c2c1 + O (water) = N#Cc1ccc2c(C(N)=O)c[nH]c2c1: addition of water to the C≡N bond, -75
- N#Cc1ccc2c(C#N)c[nH]c2c1 + ClCl (chlorine) = N#Cc1ccc2c(C#N)c(Cl)[nH]c2c1 + Cl (hydrogen chloride): chlorination of the aromatic ring, -108
- N#Cc1ccc2c(C#N)c[nH]c2c1 + ClCl (chlorine) = N#Cc1cc(Cl)c2c(C#N)c[nH]c2c1 + Cl (hydrogen chloride): chlorination of the aromatic ring, -112
- CSCNC(=O)NCS(C)(=O)=O + O (water) = CS(=O)(=O)CN + CSCNC(=O)O: hydrolysis of the C(=O)-N bond, 17
- CSCNC(=O)NCS(C)(=O)=O + ClCl (chlorine) = CS(=O)(=O)CNC(=O)NCSCCl + Cl (hydrogen chloride): chlorination of a saturated carbon, -111
- CSCNC(=O)NCS(C)(=O)=O + ClCl (chlorine) = CSC(Cl)NC(=O)NCS(C)(=O)=O + Cl (hydrogen chloride): chlorination of a saturated carbon, -116
- CSCNC(=O)NCS(C)(=O)=O + OO (hydrogen peroxide) = CS(=O)CNC(=O)NCS(C)(=O)=O + O (water): oxidation of the sulfur atom with hydrogen peroxide, -222
- CSCNC(=O)NCS(C)(=O)=O + O (water) = CS(=O)(=O)CNC(=O)O + CSCN: hydrolysis of the C(=O)-N bond, 21
- C1=CC2C=CC(C1)C2 + ClCl (chlorine) = ClC1C2C=CCC1C=C2 + Cl (hydrogen chloride): chlorination of a saturated carbon, -131
- C1=CC2C=CC(C1)C2 + BrBr (bromine) = BrC1CC2C=CC(C2)C1Br: addition of bromine to the C=C bond, -129
- C1=CC2C=CC(C1)C2 + O (water) = OC1CCC2C=CC1C2: addition of water to the C=C bond, -46
- C1=CC2C=CC(C1)C2 + O (water) = OC1CC2CC=CC1C2: addition of water to the C=C bond, -61
- C1=CC2C=CC(C1)C2 + Cl (hydrogen chloride) = ClC1CCC2C=CC1C2: addition of hydrogen chloride to the C=C bond, -71
- C1=CC2C=CC(C1)C2 + Cl (hydrogen chloride) = ClC1CC2C=CC(C1)C2: addition of hydrogen chloride to the C=C bond, -69
- C1=CC2C=CC(C1)C2 + ClCl (chlorine) = ClC12C=CCC(C=C1)C2 + Cl (hydrogen chloride): chlorination of a saturated carbon, -134
- C1=CC2C=CC(C1)C2 + [H][H] (hydrogen) = C1=CC2CCC(C1)C2: hydrogenation of the C=C bond, -133
- O=C(C=CCCO)CS + O (water) = OCCC=CC(O)(O)CS: hydration of the carbonyl group, -21
- O=C(C=CCCO)CS = O=CCC=CC(=O)CS + [H][H] (hydrogen): loss of hydrogen from the alcohol, 78
- O=C(C=CCCO)CS + C=CC=C (1,3-butadiene) = O=C(CS)C1CC=CCC1CCO: Diels-Alder reaction with 1,3-butadiene, -154
- O=C(C=CCCO)CS + C#N (hydrogen cyanide) = N#CC(O)(C=CCCO)CS: addition of hydrogen cyanide to the carbonyl group, -40
- O=C(C=CCCO)CS + [H][H] (hydrogen) = OCCC=CC(O)CS: hydrogenation of the C=O bond, -54
- O=C(C=CCCO)CS + Cl (hydrogen chloride) = O=C(CS)C(Cl)CCCO: addition of hydrogen chloride to the C=C bond, -48
- O=C(C=CCCO)CS + O (water) = O=C(CS)C(O)CCCO: addition of water to the C=C bond, -40
- O=C(C=CCCO)CS + CN (methylamine) = CN=C(C=CCCO)CS + O (water): imine formation with methylamine, -1
- O=[N+]([O-])c1ccsn1 + ClCl (chlorine) = O=[N+]([O-])c1nscc1Cl + Cl (hydrogen chloride): chlorination of the aromatic ring, -90
- O=[N+]([O-])c1ccsn1 + O[N+](=O)[O-] (nitric acid) = O=[N+]([O-])c1csnc1[N+](=O)[O-] + O (water): nitration of the aromatic ring with nitric acid, -73
- O=[N+]([O-])c1ccsn1 + 3 [H][H] (hydrogen) = Nc1ccsn1 + 2 O (water): reduction of the nitro group with hydrogen, -493
- O=[N+]([O-])c1ccsn1 + O[N+](=O)[O-] (nitric acid) = O=[N+]([O-])c1cc([N+](=O)[O-])sn1 + O (water): nitration of the aromatic ring with nitric acid, -85
- O=[N+]([O-])c1ccsn1 + ClCl (chlorine) = O=[N+]([O-])c1cc(Cl)sn1 + Cl (hydrogen chloride): chlorination of the aromatic ring, -101
- OCc1nc(F)cs1 + O[N+](=O)[O-] (nitric acid) = O=[N+]([O-])c1sc(CO)nc1F + O (water): nitration of the aromatic ring with nitric acid, -88
- OCc1nc(F)cs1 + ClCl (chlorine) = OC(Cl)c1nc(F)cs1 + Cl (hydrogen chloride): chlorination of a saturated carbon, -133
- OCc1nc(F)cs1 = O=Cc1nc(F)cs1 + [H][H] (hydrogen): loss of hydrogen from the alcohol, 69
- OCc1nc(F)cs1 + ClCl (chlorine) = OCc1nc(F)c(Cl)s1 + Cl (hydrogen chloride): chlorination of the aromatic ring, -94
- COCCC(C)C(=O)O + C (methane) = CC(=O)O (acetic acid) + CCCCOC: exchange of groups with methane, 17
- COCCC(C)C(=O)O + CN (methylamine) = CNC(=O)C(C)CCOC + O (water): condensation of the acid with methylamine, -32
- COCCC(C)C(=O)O + ClCl (chlorine) = COCCC(C)(Cl)C(=O)O + Cl (hydrogen chloride): chlorination of a saturated carbon, -112
- COCCC(C)C(=O)O = CCCCOC + O=C=O (carbon dioxide): loss of carbon dioxide, -21
- COCCC(C)C(=O)O + CO (methanol) = COCCC(C)C(=O)OC + O (water): esterification with methanol, -21
- COCCC(C)C(=O)O + C (methane) = COCCC(C)C + O=CO (formic acid): exchange of groups with methane, 42
- COCCC(C)C(=O)O + ClCl (chlorine) = CC(CCOCCl)C(=O)O + Cl (hydrogen chloride): chlorination of a saturated carbon, -133